## Electron affinities of radicals, computed (isolated molecules, 298.15 K, ±0.03 eV)

| radical | anion | electron affinity (eV) |
| --- | --- | --- |
| CC1CCC(C=N[O])S1 | CC1CCC(C=N[O-])S1 | 1.726 |
| [NH]Nc1c(Oc2ccccc2)ccnc1CN1CC1 | [NH-]Nc1c(Oc2ccccc2)ccnc1CN1CC1 | 0.869 |
| N[N]c1c(Oc2ccccc2)ccnc1CN1CC1 | N[N-]c1c(Oc2ccccc2)ccnc1CN1CC1 | 1.458 |